# Proton affinities, computed (isolated molecules, 298.15 K, ±0.5 kcal/mol)

## CC(C)(CN)C1CC1

ion formed	atom	proton affinity (kcal/mol)
CC(C)(C[NH3+])C1CC1	N	225.1

## OCCc1nncs1

ion formed	atom	proton affinity (kcal/mol)
OCCc1[nH+]ncs1	N	220.4
OCCc1n[nH+]cs1	N	217.6

## COc1ccc[nH]1

ion formed	atom	proton affinity (kcal/mol)
C[OH+]c1ccc[nH]1	O	182.4

## CC(OO)C1CC1

ion formed	atom	proton affinity (kcal/mol)
CC([OH+]O)C1CC1	O	189.0
CC(O[OH2+])C1CC1	O	182.5

## CC(C)(C)C(C)(O)C#N

ion formed	atom	proton affinity (kcal/mol)
CC(C)(C)C(C)(O)C#[NH+]	N	192.2
CC(C)(C)C(C)([OH2+])C#N	O	180.4

## CC(Br)P(C)C

ion formed	atom	proton affinity (kcal/mol)
CC(Br)[PH+](C)C	P	223.2

## Sc1cc[nH]n1

ion formed	atom	proton affinity (kcal/mol)
Sc1cc[nH][nH+]1	N	213.0
[SH2+]c1cc[nH]n1	S	188.0

## COCCP(=O)(O)O

ion formed	atom	proton affinity (kcal/mol)
COCCP(O)(O)=[OH+]	O	214.0

## FC(F)c1ccccn1

ion formed	atom	proton affinity (kcal/mol)
FC(F)c1cccc[nH+]1	N	215.5